# Calculated conformers of C=CC[C@@H]1CCC=C[C@H]1OC (gas phase, atoms numbered as in the SMILES, hydrogens last, from a machine-learned potential, ±0.4 kJ/mol)

| conformer | shape | energy above the lowest (kJ/mol) |
| --- | --- | --- |
| 1 | C1-C2-C3-C4 118°; C2-C3-C4-C5 -69°; C8-C9-O10-C11 -81° | 0.0 |
| 2 | C1-C2-C3-C4 115°; C2-C3-C4-C5 59°; C8-C9-O10-C11 -82° | 1.6 |
| 3 | C1-C2-C3-C4 118°; C2-C3-C4-C5 -68°; C8-C9-O10-C11 65° | 2.2 |
| 4 | C1-C2-C3-C4 122°; C2-C3-C4-C5 -59°; C8-C9-O10-C11 -155° | 3.5 |
| 5 | C1-C2-C3-C4 -120°; C2-C3-C4-C5 -167°; C8-C9-O10-C11 -154° | 3.6 |